Distorted molecules, computed positions (Å) and forces (eV/Å, ±0.009). Atoms in the order of the SMILES, hydrogens last

O=[N+]([O-])/C=C/C=C/C=C/c1ccc(Cl)cc1:

Energy above the relaxed shape: 0.360 eV

26
positions, forces
O -4.949 -5.306 -0.714 0.083 0.120 0.017
N -4.711 -4.104 -0.795 -0.082 0.149 -0.053
O -5.511 -3.256 -1.165 0.034 0.027 0.008
C -3.373 -3.700 -0.420 0.132 -2.994 0.491
C -2.931 -2.488 -0.460 -3.660 4.844 -1.908
C -1.688 -1.952 -0.144 1.868 -0.335 0.664
C -1.335 -0.653 -0.250 -0.143 0.053 -0.065
C -0.028 -0.143 0.072 -0.032 -0.057 -0.005
C 0.290 1.159 -0.075 0.012 0.022 0.001
C 1.580 1.783 0.200 -0.021 0.000 -0.005
C 1.730 3.151 -0.052 0.000 0.008 0.005
C 2.934 3.803 0.178 -0.021 0.010 -0.015
C 4.009 3.077 0.666 0.025 -0.026 0.009
Cl 5.519 3.870 0.951 -0.009 -0.006 0.003
C 3.892 1.715 0.930 0.003 0.002 0.007
C 2.683 1.079 0.699 0.028 -0.015 0.008
H -2.764 -4.529 -0.102 -0.149 -0.280 -0.006
H -3.737 -1.697 -0.839 1.665 -1.669 0.786
H -0.966 -2.679 0.210 0.322 0.146 0.074
H -2.070 0.060 -0.609 -0.027 -0.009 -0.003
H 0.705 -0.855 0.430 0.001 -0.004 0.001
H -0.480 1.829 -0.444 -0.009 -0.003 0.001
H 0.888 3.712 -0.434 -0.002 0.005 -0.004
H 3.041 4.859 -0.021 0.002 -0.002 0.003
H 4.742 1.169 1.312 -0.018 0.006 -0.004
H 2.604 0.022 0.911 0.000 0.008 -0.007

C=C(/C=C/CN)N(C)C:

Energy above the relaxed shape: 6.852 eV

23
positions, forces
C 0.394 -2.454 0.695 -7.481 3.272 -3.921
C 0.294 -1.157 0.283 1.635 0.299 1.254
C -0.812 -0.547 -0.357 -5.562 -6.299 2.401
C -0.969 0.473 -1.044 2.383 9.262 -5.633
C -2.268 1.190 -1.818 2.016 -8.149 1.748
N -2.621 2.412 -1.359 5.634 -3.074 10.335
N 1.396 -0.240 0.415 0.942 -1.990 2.339
C 1.273 0.957 1.367 -1.299 0.414 -10.473
C 2.511 -1.023 0.895 3.775 5.568 -10.240
H 1.132 -2.818 1.155 5.515 -2.723 3.399
H -0.522 -3.062 0.564 0.836 0.265 -0.048
H -1.895 -1.045 -0.332 2.170 -0.020 0.666
H 0.026 1.029 -1.265 -1.542 -0.393 0.281
H -2.066 1.042 -2.906 -0.271 0.753 0.843
H -2.885 0.190 -1.482 -0.302 2.290 -1.140
H -2.621 2.473 -0.153 -0.646 0.203 -5.369
H -3.116 2.858 -1.929 -5.552 5.277 -4.711
H 2.042 1.623 1.034 0.534 0.405 0.151
H 1.340 0.708 2.265 0.001 -1.977 7.811
H 0.364 1.272 0.887 -0.796 1.229 1.406
H 3.508 -0.099 0.699 -2.373 -3.051 0.671
H 2.726 -1.415 1.712 0.452 -2.552 8.433
H 2.726 -1.886 0.219 -0.068 0.990 -0.202

CC(C)/C=C\N=[N+]=[N-]:

Energy above the relaxed shape: 0.239 eV

17
positions, forces
C 1.657 -1.128 -0.042 -0.197 -0.142 -0.234
C 0.392 -0.393 -0.484 -0.656 0.181 -0.414
C -0.374 -1.110 -1.641 4.665 -3.078 1.648
C -0.540 -0.226 0.675 0.041 0.095 0.067
C -0.958 0.934 1.183 0.007 -0.021 -0.010
N -0.529 2.171 0.637 -0.019 0.034 0.023
N -0.989 3.176 1.189 0.021 -0.036 -0.020
N -1.341 4.168 1.609 -0.002 0.008 0.001
H 2.185 -0.570 0.729 -0.051 0.022 -0.018
H 1.407 -2.111 0.361 0.014 -0.004 -0.001
H 2.330 -1.273 -0.886 0.028 -0.009 -0.010
H 0.669 0.597 -0.847 0.044 0.043 0.069
H -1.188 -0.620 -1.960 -2.878 1.769 -1.105
H 0.372 -1.287 -2.458 -0.813 0.313 0.372
H -0.616 -2.142 -1.272 -0.186 0.852 -0.375
H -0.912 -1.127 1.148 -0.006 -0.030 0.006
H -1.636 0.982 2.026 -0.012 0.002 0.002

CC(=O)O/C=C(/O)CCC(=O)O:

Energy above the relaxed shape: 3.957 eV

22
positions, forces
C 2.205 -2.029 -2.270 3.334 -1.867 -7.514
C 1.964 -0.656 -2.314 -11.488 -11.764 10.864
O 2.458 0.142 -2.772 9.215 15.444 -9.072
O 0.783 -0.507 -1.375 0.491 2.123 -1.039
C 0.331 0.868 -1.247 1.955 -2.211 -1.732
C -0.700 1.151 -0.515 -0.593 -6.887 3.098
O -1.136 2.294 -0.275 -3.231 6.349 2.152
C -1.298 -0.067 0.325 -1.856 -0.306 -1.853
C -0.788 -0.192 1.737 -1.798 0.892 -2.350
C -1.285 0.820 2.600 1.079 2.502 1.700
O -1.950 1.742 2.255 -1.658 1.783 -0.627
O -0.925 0.702 3.876 0.880 -1.512 0.676
H 1.536 -2.615 -2.873 -0.729 0.052 -0.175
H 3.220 -2.189 -2.855 -1.740 0.261 1.168
H 2.313 -2.490 -1.437 0.367 -2.356 5.802
H 0.785 1.599 -1.858 0.773 0.445 -0.525
H -1.673 2.438 0.600 1.498 -1.233 -2.162
H -2.440 0.021 0.362 1.447 0.238 -0.077
H -1.154 -1.055 -0.218 0.221 1.417 0.612
H -1.227 -0.951 2.233 -1.505 -3.647 1.038
H 0.187 -0.421 1.742 3.761 -0.160 0.442
H -1.237 1.391 4.461 -0.423 0.439 -0.427

C#CCSCC#C:

Energy above the relaxed shape: 0.523 eV

13
positions, forces
C 0.938 0.880 2.410 0.160 0.254 -1.663
C 1.148 0.933 1.202 -1.133 -0.872 1.954
C 1.194 0.763 -0.246 1.786 3.905 0.472
S -0.229 1.415 -1.138 -0.269 -0.582 0.400
C -1.401 0.189 -0.486 -1.409 -1.270 -0.040
C -1.038 -1.218 -0.896 1.001 -2.081 0.094
C -0.663 -2.386 -1.113 -1.249 4.096 0.689
H 0.690 0.901 3.448 0.235 0.032 -0.141
H 2.055 1.459 -0.534 -1.034 -0.949 -0.196
H 1.467 -0.193 -0.529 0.238 -1.997 -0.577
H -1.469 0.246 0.657 0.074 0.016 -1.662
H -2.431 0.367 -0.957 1.433 0.169 0.844
H -0.331 -3.344 -1.366 0.167 -0.721 -0.173

CC(=O)C/C=N\OC(=O)CS:

Energy above the relaxed shape: 0.882 eV

20
positions, forces
C -2.665 -0.872 -2.601 -0.823 2.596 -1.249
C -2.302 -0.080 -1.347 -1.652 -0.835 -1.144
O -3.112 0.635 -0.788 0.444 -0.101 -0.241
C -0.950 -0.370 -0.839 -1.339 0.132 3.615
C -0.764 0.508 0.410 4.133 -2.560 -1.232
N 0.357 0.528 1.056 -0.673 0.264 0.357
O 1.257 -0.411 0.542 1.211 -0.504 -0.051
C 2.521 -0.531 1.203 -1.111 0.796 0.323
O 3.288 -1.345 0.816 -0.017 -0.445 -0.610
C 2.781 0.355 2.384 -4.316 1.784 0.075
S 3.196 2.100 1.934 -1.831 -0.511 -0.332
H -3.721 -0.610 -2.876 0.899 -0.581 0.360
H -2.516 -1.902 -2.434 0.067 -1.189 0.082
H -2.048 -0.545 -3.489 -0.350 -0.410 1.058
H -0.898 -1.452 -0.525 0.243 1.043 -0.668
H -0.254 -0.097 -1.560 1.564 -0.018 -1.254
H -1.448 1.177 0.742 -2.079 1.719 0.772
H 1.837 0.368 3.080 1.657 0.105 -1.452
H 3.531 -0.007 2.964 2.441 -1.181 1.250
H 1.857 2.360 1.578 1.531 -0.105 0.344